## Computed tautomeric equilibria (gas phase, 298.15 K, ±2 kJ/mol)

tautomer A: tautomer B; ΔH (A to B) (kJ/mol); ΔG (A to B) (kJ/mol)
OCc1ccc2[nH]c(F)nc2c1: OCc1ccc2nc(F)[nH]c2c1; 0; 0
OCc1ccc2[nH]cnc2c1: OCc1ccc2nc[nH]c2c1; 1; 1
OCc1nc2cc(Br)ccc2[nH]1: OCc1nc2ccc(Br)cc2[nH]1; 0; 1
OCc1nc2cc(C(F)(F)F)ccc2[nH]1: OCc1nc2ccc(C(F)(F)F)cc2[nH]1; 0; 0
OCc1nc2cc(C3CC3)ccc2[nH]1: OCc1nc2ccc(C3CC3)cc2[nH]1; -1; -1
OCc1nc2cc(F)ccc2[nH]1: OCc1nc2ccc(F)cc2[nH]1; -1; -1
O=C1C=c2[nH]c(CO)nc2=CC1: OCc1nc2ccc(O)cc2[nH]1; -82; -79
O=C1C=Cc2nc(CO)[nH]c2C1: OCc1nc2ccc(O)cc2[nH]1; -52; -50
O=C1C=Cc2[nH]c(CO)nc2C1: OCc1nc2ccc(O)cc2[nH]1; -53; -49
O=C1CC=C2N=C(CO)N=C2C1: OCc1nc2ccc(O)cc2[nH]1; -104; -102
O=C1C=Cc2nc(Br)[nH]c2C1: Oc1ccc2nc(Br)[nH]c2c1; -55; -53
O=C1C=c2nc(Br)[nH]c2=CC1: Oc1ccc2nc(Br)[nH]c2c1; -92; -87
O=C1CC=C2N=C(Br)N=C2C1: Oc1ccc2nc(Br)[nH]c2c1; -108; -106
Oc1ccc2[nH]c(Br)nc2c1: Oc1ccc2nc(Br)[nH]c2c1; -1; -1
O=C1C=Cc2[nH]c(Cc3ccccc3)nc2C1: Oc1ccc2nc(Cc3ccccc3)[nH]c2c1; -53; -50
OC1=CC2=NC(Cc3ccccc3)=NC2=CC1: Oc1ccc2nc(Cc3ccccc3)[nH]c2c1; -111; -111
O=C1C=c2[nH]c(Cc3ccccc3)nc2=CC1: Oc1ccc2nc(Cc3ccccc3)[nH]c2c1; -80; -77
O=C1C=CC2=C(C1)NC(=Cc1ccccc1)N2: Oc1ccc2nc(Cc3ccccc3)[nH]c2c1; -145; -142
Oc1ccc2[nH]c(Cl)nc2c1: Oc1ccc2nc(Cl)[nH]c2c1; -1; -1
O=C1C=c2[nH]c(Cl)nc2=CC1: Oc1ccc2nc(Cl)[nH]c2c1; -83; -80
O=C1CC=C2N=C(Cl)N=C2C1: Oc1ccc2nc(Cl)[nH]c2c1; -106; -103
O=C1C=Cc2[nH]c(Cl)nc2C1: Oc1ccc2nc(Cl)[nH]c2c1; -56; -54
O=C1C=c2[nH]c(F)nc2=CC1: Oc1ccc2nc(F)[nH]c2c1; -79; -75
O=C1C=Cc2nc(F)[nH]c2C1: Oc1ccc2nc(F)[nH]c2c1; -59; -56
Oc1ccc2[nH]c(F)nc2c1: Oc1ccc2nc(F)[nH]c2c1; -1; -1
O=C1C=Cc2[nH]c(F)nc2C1: Oc1ccc2nc(F)[nH]c2c1; -60; -57
O=C1CC=C2NC(=O)N=C2C1: Oc1ccc2nc(O)[nH]c2c1; -53; -49
O=C1C=c2[nH]c(O)nc2=CC1: Oc1ccc2nc(O)[nH]c2c1; -72; -69
O=C1C=Cc2nc(O)[nH]c2C1: Oc1ccc2nc(O)[nH]c2c1; -60; -57
O=C1N=C2C=C(O)CC=C2N1: Oc1ccc2nc(O)[nH]c2c1; -51; -49